Calculated acidities (gas phase, 298.15 K, machine-learned potential, ±2 kJ/mol)

CC(=O)NC(O)NC(=O)c1ccccc1:

ion formed	atom	deprotonation enthalpy (kJ/mol)
CC(=O)NC(O)[N-]C(=O)c1ccccc1	N	1418
CC(=O)[N-]C(O)NC(=O)c1ccccc1	N	1432
CC(=O)NC([O-])NC(=O)c1ccccc1	O	1456
[CH2-]C(=O)NC(O)NC(=O)c1ccccc1	C	1497

NC(=O)CC(O)CCc1ccccc1:

ion formed	atom	deprotonation enthalpy (kJ/mol)
[NH-]C(=O)CC(O)CCc1ccccc1	N	1459
NC(=O)CC([O-])CCc1ccccc1	O	1468
NC(=O)[CH-]C(O)CCc1ccccc1	C	1525

CCCS(=O)(=O)NCC=O:

ion formed	atom	deprotonation enthalpy (kJ/mol)
CCCS(=O)(=O)[N-]CC=O	N	1419
CCCS(=O)(=O)N[CH-]C=O	C	1423
CC[CH-]S(=O)(=O)NCC=O	C	1528

C#CCCC(C=O)c1ccc(Cl)cc1:

ion formed	atom	deprotonation enthalpy (kJ/mol)
C#CCC[C-](C=O)c1ccc(Cl)cc1	C	1428
[C-]#CCCC(C=O)c1ccc(Cl)cc1	C	1543